# Torsional profiles of O=C(O)C1CCC1 (calculated, isolated molecules, the rest relaxed at each angle, atoms numbered as in the SMILES, hydrogens last, ±0.4 kJ/mol)

O1-C2-C4-C5 angle (degrees)  torsional energy (kJ/mol)
-165                         5
-150                         4
-135                         4
-120                         2
-105                         1
-90                          0
-75                          0
-60                          2
-45                          2
-30                          1
-15                          0
0                            0
15                           0
30                           1
45                           2
60                           2
75                           0
90                           0
105                          1
120                          2
135                          4
150                          4
165                          5
180                          6